Computed binding of pairs of molecules (gas phase, best geometry found, against the relaxed molecules far apart, ±0.4 kJ/mol)

pair	energy gained on contact (kJ/mol)
hydroxide, [OH-] with methane, C	25
cyanide, [C-]#N with butane, CCCC	28
cyclopentadiene, C1=CCC=C1 with 2-pyridone, O=c1cccc[nH]1	29